# Reaction energies (computed, isolated molecules, 298.15 K, machine-learned potential, ±3 kJ/mol)

reaction: type, reaction enthalpy (kJ/mol), ΔG (kJ/mol), log10 K
CC(=O)NCCC(C)F + ClCl -> CC(=O)NCCC(F)CCl + Cl: chlorination of a saturated carbon, -113.0, -108.0, 18.9
CC(=O)NCCC(C)F + ClCl -> CC(F)CCNC(=O)CCl + Cl: chlorination of a saturated carbon, -113.4, -107.7, 18.9
CC(=O)NCCC(C)N + O -> CC(=O)O + CC(N)CCN: hydrolysis of the C(=O)-N bond, 34.0, 27.3, -4.8
CC(=O)NCCC(C)N + C -> CCC(C)N + CNC(C)=O: exchange of groups with methane, 30.4, 14.8, -2.6
CC(=O)NCCC(C)N(C)C + ClCl -> CC(=O)NCCC(CCl)N(C)C + Cl: chlorination of a saturated carbon, -112.6, -111.6, 19.6
CC(=O)NCCC(C)N(C)C + ClCl -> CC(=O)NCC(Cl)C(C)N(C)C + Cl: chlorination of a saturated carbon, -128.2, -125.9, 22.1
CC(=O)NCCC(C)O -> CC(=O)CCNC(C)=O + [H][H]: loss of hydrogen from the alcohol, 65.1, 21.9, -3.8
CC(=O)NCCC(C)O -> C=CCCNC(C)=O + O: loss of water, 68.7, 16.0, -2.8
CC(=O)NCCC(C)OC(C)=O + ClCl -> CC(=O)NCC(Cl)C(C)OC(C)=O + Cl: chlorination of a saturated carbon, -123.9, -121.0, 21.2
CC(=O)NCCC(C)OC(C)=O + C -> CC + CC(=O)NCCCOC(C)=O: exchange of groups with methane, 38.0, 33.1, -5.8
CC(=O)NCCC(C)[N+](=O)[O-] + ClCl -> CC(CCNC(=O)CCl)[N+](=O)[O-] + Cl: chlorination of a saturated carbon, -111.4, -105.5, 18.5
CC(=O)NCCC(C)[N+](=O)[O-] + O -> CC(=O)O + CC(CCN)[N+](=O)[O-]: hydrolysis of the C(=O)-N bond, 27.7, 22.6, -4.0
CC(=O)NCCC(C)c1ccccc1 + ClCl -> CC(=O)NC(Cl)CC(C)c1ccccc1 + Cl: chlorination of a saturated carbon, -132.6, -129.7, 22.7
CC(=O)NCCC(C)c1ccccc1 + ClCl -> CC(=O)NCCC(C)c1cccc(Cl)c1 + Cl: chlorination of the aromatic ring, -123.8, -120.6, 21.1
CC(=O)OC(C)CCC(C)C + C -> CC(C)C + CCC(C)OC(C)=O: exchange of groups with methane, 8.9, 0.8, -0.1
CC(=O)OC(C)CCC(C)C + O -> CC(=O)O + CC(C)CCC(C)O: hydrolysis of the C(=O)-O bond, 18.9, 10.9, -1.9
CC(=O)OC(C)CCC(F)(F)F + ClCl -> CC(=O)OC(C)CC(Cl)C(F)(F)F + Cl: chlorination of a saturated carbon, -100.3, -95.2, 16.7
CC(=O)OC(C)CCC(F)(F)F + C -> CC(F)(F)F + CCC(C)OC(C)=O: exchange of groups with methane, 8.2, 0.6, -0.1
CC(=O)OC(C)CCC1CC1 + O -> CC(=O)O + CC(O)CCC1CC1: hydrolysis of the C(=O)-O bond, 19.6, 13.0, -2.3
CC(=O)OC(C)CCC1CC1 + C -> CC + CC(=O)OCCCC1CC1: exchange of groups with methane, 28.6, 24.0, -4.2
CC(=O)OC(C)CCC=O + [H][H] -> CC(=O)OC(C)CCCO: hydrogenation of the C=O bond, -66.3, -28.0, 4.9
CC(=O)OC(C)CCC=O + O -> CC(=O)OC(C)CCC(O)O: hydration of the carbonyl group, -27.9, 17.0, -3.0
CC(=O)OC(C)CCN(C)C + ClCl -> CC(=O)OC(C)CCN(C)CCl + Cl: chlorination of a saturated carbon, -145.6, -140.5, 24.6
CC(=O)OC(C)CCN(C)C + C -> CC(=O)OC(C)C + CCN(C)C: exchange of groups with methane, 12.8, 2.0, -0.4